## Electron affinities of radicals, calculated (gas phase, 298.15 K, machine-learned potential, ±2 kJ/mol)

| radical | anion | electron affinity (kJ/mol) |
| --- | --- | --- |
| [O]C(=O)c1ccc(F)o1 | O=C([O-])c1ccc(F)o1 | 371 |